Bond dissociation enthalpies of CSc1cnc(Br)cn1 (calculated, gas phase, 298.15 K, from a machine-learned potential, ±0.5 kcal/mol)

bond: radicals formed | bond dissociation enthalpy (kcal/mol)
C-S: methyl radical, [CH3] + [S]c1cnc(Br)cn1 | 73.4
C-Br: CSc1cn[c]cn1 + bromine atom, [Br] | 77.9
C-S: C[S] + Brc1cn[c]cn1 | 85.2
C-H: [CH2]Sc1cnc(Br)cn1 + hydrogen atom, [H] | 95.0
C-H: CSc1[c]nc(Br)cn1 + hydrogen atom, [H] | 108.0
C-H: CSc1cnc(Br)[c]n1 + hydrogen atom, [H] | 109.0